# Conformers, computed (gas phase, atoms numbered as in the SMILES, hydrogens last, machine-learned potential, ±0.4 kJ/mol)

## C#CCc1cccc(CN)c1

conformer	shape	energy above the lowest (kJ/mol)
1	C2-C3-C4-C5 172°; C7-C8-C9-N10 37°; C8-C9-N10-H20 68°	0.00
2	C2-C3-C4-C5 109°; C7-C8-C9-N10 -89°; C8-C9-N10-H20 -58°	1.38
3	C2-C3-C4-C5 -91°; C7-C8-C9-N10 146°; C8-C9-N10-H20 176°	1.86
4	C2-C3-C4-C5 98°; C7-C8-C9-N10 -41°; C8-C9-N10-H20 176°	1.92
5	C2-C3-C4-C5 -91°; C7-C8-C9-N10 -89°; C8-C9-N10-H20 -58°	2.18

## C=C[C@@H](OC(=O)CC(=C)C)c1ccc(N)cc1

conformer	shape	energy above the lowest (kJ/mol)
1	C1-C2-C3-O4 0°; C2-C3-O4-C5 -153°; C3-O4-C5-O6 7°; O4-C5-C7-C8 100°; C5-C7-C8-C9 121°	0.00
2	C1-C2-C3-O4 1°; C2-C3-O4-C5 -151°; C3-O4-C5-O6 1°; O4-C5-C7-C8 -62°; C5-C7-C8-C9 123°	1.26
3	C1-C2-C3-O4 -1°; C2-C3-O4-C5 -154°; C3-O4-C5-O6 3°; O4-C5-C7-C8 171°; C5-C7-C8-C9 116°	1.59
4	C1-C2-C3-O4 -133°; C2-C3-O4-C5 -155°; C3-O4-C5-O6 4°; O4-C5-C7-C8 -173°; C5-C7-C8-C9 111°	3.25